# Computed bond lengths and angles (isolated molecules, atoms numbered as in the SMILES, hydrogens last)

## FC(F)CC(=S)Oc1ccccc1

bond,length (Å)
F1-C2,1.359
C2-F3,1.356
C2-C4,1.510
C4-C5,1.504
C5=S6,1.623
C5-O7,1.340
O7-C8,1.399
C8:C9,1.383
C9:C10,1.390
C10:C11,1.391
C11:C12,1.391
C12:C13,1.391
C13:C8,1.383

angle,value (degrees)
F1-C2-F3,107.2
F1-C2-C4,109.7
F3-C2-C4,109.3
C2-C4-C5,110.6
C4-C5-S6,124.0
C4-C5-O7,109.8
S6-C5-O7,126.2
C5-O7-C8,118.4
O7-C8-C9,118.8
O7-C8-C13,118.7
C9-C8-C13,122.4
C8-C9-C10,118.5
C9-C10-C11,120.3
C10-C11-C12,120.1

## FC(F)CC(=S)c1ccc(C(F)(F)F)cc1

bond,length (Å)
F1-C2,1.362
C2-F3,1.356
C2-C4,1.511
C4-C5,1.513
C5=S6,1.630
C5-C7,1.477
C7:C8,1.399
C8:C9,1.385
C9:C10,1.391
C10-C11,1.501
C11-F12,1.341
C11-F13,1.335
C11-F14,1.337
C10:C15,1.390
C15:C16,1.387
C16:C7,1.400

angle,value (degrees)
F1-C2-F3,106.9
F1-C2-C4,110.1
F3-C2-C4,109.3
C2-C4-C5,111.8
C4-C5-S6,119.2
C4-C5-C7,118.3
S6-C5-C7,122.5
C5-C7-C8,120.1
C5-C7-C16,120.9
C8-C7-C16,118.9
C7-C8-C9,120.7
C8-C9-C10,119.6
C9-C10-C11,120.4
C9-C10-C15,120.5

## FCC(=S)C1CCC1

bond,length (Å)
F1-C2,1.386
C2-C3,1.509
C3=S4,1.622
C3-C5,1.487
C5-C6,1.537
C6-C7,1.546
C7-C8,1.543
C8-C5,1.560

angle,value (degrees)
F1-C2-C3,111.9
C2-C3-S4,118.5
C2-C3-C5,116.1
S4-C3-C5,125.3
C3-C5-C6,121.3
C3-C5-C8,116.4
C6-C5-C8,88.5
C5-C6-C7,88.2
C6-C7-C8,88.8
C7-C8-C5,87.5